## Geometry, computed (gas phase, Å, at the energy minimum)

18
C6H8N2O2
C -0.313 -0.345 -0.950
C 1.724 0.589 0.956
H -1.925 0.964 -0.446
N 1.909 -0.430 1.470
C -0.100 1.976 -0.053
O 0.418 -0.040 -1.867
H -1.046 0.328 0.945
H -1.628 -1.971 -1.168
H 0.083 -2.397 -1.190
H 1.691 2.692 0.881
H -1.253 -2.957 0.893
O -0.542 3.071 -0.287
C 1.394 1.837 0.278
H 0.079 -2.067 1.204
N -0.824 -2.055 0.746
C -0.668 -1.793 -0.676
H 1.934 1.876 -0.668
C -0.932 0.722 -0.066
SMILES: N#CCC(=O)CC(=O)CN

22
C7H10N2O3
C 2.185 -3.229 0.364
H -0.240 2.567 -0.914
C -0.283 -0.811 -0.886
H -2.092 1.940 2.135
O 1.097 -2.635 -0.358
H 3.116 -2.723 0.122
O -1.774 -0.301 1.247
H 1.216 1.582 -0.627
N -0.612 0.539 -0.503
O 1.534 -0.699 0.700
H 2.005 -3.158 1.433
C -1.538 2.066 1.209
H -1.139 -1.461 -0.728
H -0.019 -0.836 -1.942
H -0.582 2.538 1.438
C 0.216 1.594 -1.063
N -2.878 3.612 -0.421
C -2.291 2.932 0.307
H 0.294 1.436 -2.137
C -1.316 0.659 0.655
C 0.883 -1.348 -0.077
H 2.215 -4.263 0.045
SMILES: COC(=O)CN(C)C(=O)CC#N

26
C8H14ClNO2
O -0.730 -2.798 -0.319
H -0.768 2.965 0.386
C 1.899 0.436 1.727
C -0.312 1.566 1.952
N 0.603 0.764 1.161
H 0.050 1.583 2.978
O -1.004 0.506 -0.394
H 2.273 1.300 2.269
H -2.713 -3.153 -1.857
H 1.882 -0.123 -1.164
C -0.850 -2.222 -1.379
H 1.424 -1.464 -0.118
H 1.835 -0.415 2.408
H -1.187 3.532 2.019
C 0.253 -1.327 -1.910
H -2.608 -1.410 -2.213
C 0.125 0.238 0.007
C -0.465 2.977 1.427
H -1.297 1.099 1.931
H 0.912 -1.955 -2.516
H 2.610 0.204 0.941
C 1.034 -0.691 -0.778
H -1.797 -2.557 -3.272
Cl 1.080 3.876 1.517
C -2.075 -2.362 -2.236
H -0.175 -0.570 -2.565
SMILES: CC(=O)CCC(=O)N(C)CCCl

45
C16H27NO
C 3.695 -0.098 1.590
H 4.223 -0.138 4.271
C 1.325 -0.322 2.405
H -3.117 -1.582 -1.889
C -1.817 0.079 -2.249
C 0.723 0.670 -0.799
H -3.830 2.556 -1.977
H 2.410 1.805 -1.362
C -1.787 0.793 -0.890
H 4.739 -0.321 1.812
H -1.332 -3.278 -1.507
H -3.851 0.429 -2.888
C 0.736 -1.157 1.288
N -1.903 2.217 -1.216
C -1.379 -1.948 0.162
H 3.440 -0.563 0.640
H -2.454 -1.820 0.318
C 2.791 -0.596 2.711
H 1.248 2.612 -0.170
C -2.842 2.289 -2.349
C -1.151 -2.217 -1.328
H 2.913 -1.678 2.794
H -2.661 0.930 -4.081
H -0.550 1.382 0.707
H -2.035 -1.796 -3.249
C -2.088 -1.415 -2.226
C -2.870 0.891 -3.012
H 1.169 0.737 2.174
C -0.656 -0.761 0.812
O 1.323 -2.108 0.817
H 3.032 1.130 3.994
C 3.175 0.049 4.037
H -1.222 -0.501 1.713
C -0.553 0.557 -0.010
H 1.020 -0.178 -1.406
H -0.989 2.518 -1.541
H 0.708 -0.526 3.287
H -2.682 0.511 -0.319
H -1.091 -2.835 0.727
H -0.842 0.254 -2.717
C 1.500 1.753 -0.781
H 3.599 0.984 1.478
H -0.107 -2.044 -1.593
H -2.529 3.074 -3.035
H 2.571 -0.338 4.858
SMILES: C=C[C@H]1[C@H]2NCC[C@@H]2CCC[C@H]1C(=O)CC(C)C